Enthalpies of homolysis of NC(=O)c1nc(Cc2ccccc2)cs1, calculated (isolated molecules, 298.15 K, ±3 kJ/mol)

bond: radicals formed, enthalpy of homolysis (kJ/mol)
C-H: NC(=O)c1nc([CH]c2ccccc2)cs1 + hydrogen atom ([H]), 349.7
C-C: [CH2]c1csc(C(N)=O)n1 + phenyl radical ([c]1ccccc1), 387.0
C-C: NC(=O)c1n[c]cs1 + benzyl radical ([CH2]c1ccccc1), 398.1
C-C: N[C]=O + [c]1nc(Cc2ccccc2)cs1, 429.7
C-N: amino radical ([NH2]) + O=[C]c1nc(Cc2ccccc2)cs1, 433.1
C-H: NC(=O)c1nc(Cc2c[c]ccc2)cs1 + hydrogen atom ([H]), 471.6
C-H: NC(=O)c1nc(Cc2[c]cccc2)cs1 + hydrogen atom ([H]), 472.1
C-H: NC(=O)c1nc(Cc2cc[c]cc2)cs1 + hydrogen atom ([H]), 472.8
N-H: [NH]C(=O)c1nc(Cc2ccccc2)cs1 + hydrogen atom ([H]), 489.5
C-H: NC(=O)c1nc(Cc2ccccc2)[c]s1 + hydrogen atom ([H]), 498.2